Calculated reaction energies (isolated molecules, 298.15 K, ±0.04 eV)

| reaction | ΔH (eV) | Gibbs energy of reaction (eV) |
| --- | --- | --- |
| O=C(C=Cc1ccc(F)cc1)OCO + O -> O=C(O)C=Cc1ccc(F)cc1 + OCO | 0.158 | 0.093 |
| O=C(C=Cc1ccc(F)cc1)OCO + C -> C=Cc1ccc(F)cc1 + CC(=O)OCO | 0.256 | 0.120 |
| O=C(C=Cc1ccc(F)cc1)OCO + [H][H] -> O=C(CCc1ccc(F)cc1)OCO | -1.097 | -0.707 |
| O=C(C=Cc1ccc(F)cc1)OCO + ClCl -> O=C(C=Cc1ccc(F)cc1Cl)OCO + Cl | -1.186 | -1.156 |
| O=C(C=Cc1ccc(F)cc1)OCc1cccs1 + Br -> O=C(OCc1cccs1)C(Br)Cc1ccc(F)cc1 | -0.460 | 0.049 |
| O=C(C=Cc1ccc(F)cc1)OCc1cccs1 + O[N+](=O)[O-] -> O=C(C=Cc1ccc(F)cc1)OCc1ccc([N+](=O)[O-])s1 + O | -1.146 | -1.070 |
| O=C(C=Cc1ccc(F)cc1)OCc1cccs1 + ClCl -> O=C(C=Cc1ccc(F)cc1)OC(Cl)c1cccs1 + Cl | -1.210 | -1.188 |
| O=C(C=Cc1ccc(F)cc1)OCc1cccs1 + C=CC=C -> O=C(OCc1cccs1)C1CC=CCC1c1ccc(F)cc1 | -1.660 | -0.977 |
| O=C(C=Cc1ccco1)OCCF + Cl -> O=C(OCCF)C(Cl)Cc1ccco1 | -0.256 | 0.199 |
| O=C(C=Cc1ccco1)OCCF + Cl -> O=C(CC(Cl)c1ccco1)OCCF | -0.329 | 0.128 |
| O=C(C=Cc1ccco1)OCCF + ClCl -> O=C(C=Cc1cc(Cl)co1)OCCF + Cl | -1.105 | -1.080 |
| O=C(C=Cc1ccco1)OCCF + BrBr -> O=C(OCCF)C(Br)C(Br)c1ccco1 | -0.790 | -0.298 |
| O=C(C=Cc1ccco1)OCc1ccc(Cl)cc1 + C -> C=CC(=O)OCc1ccc(Cl)cc1 + Cc1ccco1 | 0.389 | 0.258 |
| O=C(C=Cc1ccco1)OCc1ccc(Cl)cc1 + Br -> O=C(CC(Br)c1ccco1)OCc1ccc(Cl)cc1 | -0.538 | -0.033 |
| O=C(C=Cc1ccco1)OCc1ccc(Cl)cc1 + O -> O=C(O)C=Cc1ccco1 + OCc1ccc(Cl)cc1 | 0.224 | 0.092 |
| O=C(C=Cc1ccco1)OCc1ccc(Cl)cc1 + C=CC=C -> O=C(OCc1ccc(Cl)cc1)C1CC=CCC1c1ccco1 | -1.536 | -0.867 |
| O=C(O)C=CC(=O)OCc1ccc(Cl)cc1 + O[N+](=O)[O-] -> O=C(O)C=CC(=O)OCc1ccc(Cl)c([N+](=O)[O-])c1 + O | -0.958 | -0.885 |
| O=C(O)C=CC(=O)OCc1ccc(Cl)cc1 + Cl -> O=C(CC(Cl)C(=O)O)OCc1ccc(Cl)cc1 | -0.466 | 0.012 |
| O=C(O)C=CC(=O)OCc1ccc(Cl)cc1 + ClCl -> O=C(O)C=CC(=O)OCc1ccc(Cl)c(Cl)c1 + Cl | -1.169 | -1.132 |
| O=C(O)C=CC(=O)OCc1ccc(Cl)cc1 + O -> O=C(CC(O)C(=O)O)OCc1ccc(Cl)cc1 | -0.500 | 0.042 |
| O=C(O)CCOC(=O)C=CS + ClCl -> O=C(C=CS)OCC(Cl)C(=O)O + Cl | -1.069 | -1.033 |
| O=C(O)CCOC(=O)C=CS + Cl -> O=C(O)CCOC(=O)C(Cl)CS | -0.378 | 0.093 |
| O=C(O)CCOC(=O)C=CS + O -> O=C(O)CCOC(=O)CC(O)S | -0.319 | 0.155 |
| O=C(O)CCOC(=O)C=CS -> CCOC(=O)C=CS + O=C=O | -0.267 | -0.767 |
| O=C(O)COC(=O)C=CS + C -> CCOC(=O)C=CS + O=CO | 0.310 | 0.180 |
| O=C(O)COC(=O)C=CS + ClCl -> O=C(C=CS)OC(Cl)C(=O)O + Cl | -1.051 | -1.025 |
| O=C(O)COC(=O)C=CS + BrBr -> O=C(O)COC(=O)C(Br)C(S)Br | -0.681 | -0.202 |
| O=C(O)COC(=O)C=CS + Cl -> O=C(O)COC(=O)CC(S)Cl | -0.313 | 0.126 |
| O=CC=CC(=O)OCc1ccc(C(F)(F)F)cc1 + C#N -> N#CC(O)C=CC(=O)OCc1ccc(C(F)(F)F)cc1 | -0.425 | 0.093 |
| O=CC=CC(=O)OCc1ccc(C(F)(F)F)cc1 + C=CC=C -> O=CC1CC=CCC1C(=O)OCc1ccc(C(F)(F)F)cc1 | -1.711 | -1.040 |
| O=CC=CC(=O)OCc1ccc(C(F)(F)F)cc1 + Cl -> O=CCC(Cl)C(=O)OCc1ccc(C(F)(F)F)cc1 | -0.412 | 0.079 |
| O=CC=CC(=O)OCc1ccc(C(F)(F)F)cc1 + O -> O=CCC(O)C(=O)OCc1ccc(C(F)(F)F)cc1 | -0.422 | 0.090 |